Geometry and vibrations, calculated (gas phase, Å, at the energy minimum)

C=C[C@]1(P(C)C)CN[C@H](N)[C@H](B(O)O)[C@@H](N)C1, C10H23BN3O2P:

40
C10H23BN3O2P
H -0.65 -3.98 0.90
H 0.96 2.58 -1.95
H -1.62 -2.54 -0.72
C -0.55 -2.91 1.01
H -1.03 1.85 -1.10
N 1.54 0.65 -2.65
H -2.52 -1.47 2.49
H -0.09 -0.80 -1.84
H -4.91 -0.68 0.26
C 1.66 1.41 -0.31
H 4.98 1.22 -0.91
H 1.58 -0.75 -0.28
H -3.90 -1.01 -1.14
C -0.87 -0.17 -1.39
H -0.27 1.03 1.30
H 1.22 2.18 0.34
H -3.76 -0.24 2.77
C 1.43 0.08 0.42
H 2.17 -0.78 2.14
C -1.08 -2.09 0.11
P -2.69 0.15 0.65
O 3.63 3.09 -0.44
C 0.02 0.01 1.00
H 2.96 3.71 -0.18
H -3.78 -2.04 0.31
H -1.79 -0.40 -1.93
B 3.18 1.80 -0.50
H 3.32 -0.14 1.19
C -3.93 -1.02 -0.05
C -2.75 -0.41 2.40
N 2.38 0.02 1.55
H -2.07 0.18 3.01
C 0.92 1.52 -1.66
H 1.20 0.87 -3.57
C -1.05 -0.59 0.09
H 0.04 -0.56 1.93
H 2.55 0.73 -2.64
N -0.50 1.20 -1.67
H 0.00 -2.57 1.87
O 4.10 0.84 -0.81

Harmonic vibrations (cm^-1): 33, 42, 66, 74, 90, 102, 128, 170, 176, 190, 196, 209, 229, 250, 264, 276, 283, 305, 323, 328, 341, 354, 361, 390, 423, 460, 478, 517, 527, 532, 558, 596, 623, 665, 682, 696, 704, 727, 768, 792, 831, 848, 856, 874, 883, 902, 915, 927, 934, 968, 989, 1006, 1019, 1036, 1038, 1044, 1051, 1075, 1089, 1125, 1144, 1174, 1200, 1217, 1240, 1255, 1285, 1296, 1312, 1324, 1326, 1338, 1343, 1374, 1382, 1388, 1400, 1407, 1420, 1435, 1453, 1467, 1471, 1479, 1484, 1502, 1506, 1507, 1649, 1664, 1675, 2952, 2992, 3010, 3016, 3022, 3023, 3030, 3076, 3101, 3110, 3116, 3125, 3126, 3130, 3152, 3235, 3491, 3522, 3537, 3573, 3620, 3839, 3892
Zero-point energy: 9.432 eV
Entropy at 298.15 K (vibrations below 60 cm^-1 counted as 60): 592.2 J/(mol K)
Rotational constants (GHz): 0.773, 0.254, 0.236

C=C[C@]1(P(C)C)CN[C@H](N)[C@@H](B(O)O)[C@H](N)C1, C10H23BN3O2P:

40
C10H23BN3O2P
H -1.77 3.35 1.73
H -0.04 -2.17 0.06
C -1.50 1.75 0.52
B -3.65 0.83 -0.58
H 2.02 -1.77 1.50
H 3.96 -0.21 -2.42
C -0.23 -1.12 0.30
P 1.82 -0.88 -1.54
N -0.12 1.66 0.99
C 1.99 -0.71 1.26
C -1.43 -0.63 -0.52
H -1.08 -0.24 -1.48
C 2.74 0.11 2.01
N -2.31 -1.77 -0.85
H -2.44 1.98 2.31
H -3.68 -0.80 -1.56
O -4.29 2.00 -0.32
O -4.19 0.03 -1.52
H -2.62 -2.22 -0.00
H 1.89 -3.21 -0.81
H -0.50 -1.10 1.36
C 2.63 -2.48 -1.13
H 2.76 1.18 1.85
H 3.06 1.20 -1.87
N -2.29 2.52 1.47
H 0.46 1.41 -0.97
H 3.10 -2.85 -2.04
H -3.81 2.48 0.38
C 0.84 1.16 0.02
H -2.56 0.01 1.17
H -1.79 -2.46 -1.38
C 3.32 0.17 -1.62
H 3.34 -0.28 2.81
C 1.10 -0.35 0.11
H 1.78 1.70 0.13
H -0.06 1.14 1.86
H -1.44 2.33 -0.40
H 3.88 0.15 -0.69
H 3.40 -2.38 -0.36
C -2.28 0.45 0.20

Harmonic vibrations (cm^-1): 47, 60, 66, 74, 89, 99, 168, 192, 199, 215, 218, 233, 245, 263, 279, 296, 305, 322, 334, 345, 354, 373, 383, 398, 414, 432, 466, 521, 542, 544, 576, 622, 636, 690, 721, 727, 760, 819, 830, 844, 871, 876, 893, 906, 923, 931, 936, 946, 967, 973, 999, 1013, 1040, 1042, 1072, 1096, 1111, 1122, 1132, 1140, 1156, 1175, 1205, 1223, 1227, 1243, 1262, 1305, 1312, 1318, 1328, 1341, 1355, 1369, 1383, 1394, 1400, 1419, 1421, 1457, 1467, 1470, 1477, 1480, 1483, 1490, 1494, 1522, 1648, 1656, 1674, 2935, 3002, 3024, 3025, 3030, 3032, 3038, 3048, 3079, 3113, 3118, 3122, 3130, 3132, 3153, 3238, 3475, 3486, 3508, 3534, 3566, 3574, 3585
Zero-point energy: 9.472 eV
Entropy at 298.15 K (vibrations below 60 cm^-1 counted as 60): 579.4 J/(mol K)
Rotational constants (GHz): 0.703, 0.268, 0.226

C=C[C@]1(P(C)C)CN[C@H](N)[C@@H](B(O)O)[C@@H](N)C1, C10H23BN3O2P:

40
C10H23BN3O2P
H -1.56 1.83 -2.89
H -0.30 3.82 -1.73
O 1.01 -3.65 2.82
H 0.52 0.17 -3.51
P -1.30 1.95 -0.44
B 0.30 -3.29 1.73
H 1.48 2.01 0.57
H -2.95 2.57 -2.07
C 1.13 0.98 0.49
C -0.60 -1.55 0.01
N -1.82 -1.13 0.71
H -2.52 -0.83 0.05
H 1.57 -2.90 3.09
H 1.58 2.37 -1.66
H 2.06 -0.37 3.53
H -0.77 -2.48 -0.55
N 1.93 -1.06 2.80
H 1.64 1.58 -3.91
C -0.17 -0.56 -1.09
C 1.01 1.48 -1.91
C 1.05 1.05 -3.17
O -0.63 -4.16 1.22
H 1.44 -1.93 0.49
H -0.95 -0.56 -1.85
C -2.22 1.76 -2.02
H -0.12 -0.95 2.89
H -0.49 0.80 1.70
H 0.70 -1.03 -1.56
C 0.65 -0.80 2.14
H 0.14 3.88 -0.00
H -2.21 -1.94 1.18
C -0.66 3.65 -0.71
N 0.50 0.59 1.74
H 2.69 -0.91 2.14
H 2.02 0.37 0.33
C 0.49 -1.87 1.03
H -1.48 4.35 -0.51
C 0.24 0.89 -0.77
H -2.76 0.82 -2.05
H -0.65 -4.97 1.73

Harmonic vibrations (cm^-1): 43, 52, 66, 94, 113, 120, 154, 181, 192, 204, 208, 222, 233, 244, 252, 268, 276, 299, 322, 334, 346, 368, 376, 395, 408, 462, 475, 515, 539, 563, 589, 622, 651, 658, 687, 708, 725, 795, 828, 835, 852, 870, 875, 901, 910, 919, 926, 935, 947, 964, 985, 1003, 1037, 1038, 1041, 1052, 1087, 1094, 1129, 1139, 1151, 1179, 1186, 1221, 1227, 1267, 1283, 1311, 1317, 1323, 1327, 1342, 1366, 1388, 1392, 1406, 1413, 1428, 1435, 1442, 1455, 1466, 1470, 1480, 1483, 1492, 1503, 1528, 1657, 1659, 1671, 2977, 2989, 3007, 3017, 3021, 3030, 3040, 3054, 3067, 3109, 3117, 3123, 3124, 3134, 3152, 3237, 3478, 3479, 3497, 3498, 3562, 3564, 3846
Zero-point energy: 9.455 eV
Entropy at 298.15 K (vibrations below 60 cm^-1 counted as 60): 580.8 J/(mol K)
Rotational constants (GHz): 0.767, 0.263, 0.246

[N-]=[N+]=Nc1ncccc1C1CC1, C8H8N4:

20
C8H8N4
N -1.91 0.23 -2.70
H -0.91 0.71 3.36
C 2.43 -0.08 -0.75
H -1.42 1.37 1.02
C -0.53 0.07 2.57
H -1.22 -1.68 1.40
C -1.52 -0.70 1.75
C 0.20 0.26 0.09
H 2.53 -0.33 -2.89
C 1.56 0.14 0.31
H 0.41 -0.41 2.80
H -2.57 -0.59 1.97
C -0.81 0.48 1.16
N -2.32 0.17 -3.75
H 1.94 0.22 1.32
N -1.60 0.32 -1.50
H 3.49 -0.18 -0.60
C -0.22 0.18 -1.26
N 0.59 -0.03 -2.29
C 1.90 -0.16 -2.03

Harmonic vibrations (cm^-1): 36, 81, 117, 121, 184, 216, 321, 350, 454, 481, 508, 556, 561, 587, 666, 766, 778, 795, 814, 838, 866, 918, 942, 966, 991, 1054, 1067, 1082, 1102, 1118, 1130, 1169, 1201, 1204, 1238, 1293, 1304, 1332, 1403, 1459, 1474, 1494, 1518, 1623, 1637, 2202, 3148, 3153, 3168, 3184, 3195, 3217, 3235, 3248
Zero-point energy: 4.189 eV
Entropy at 298.15 K (vibrations below 60 cm^-1 counted as 60): 416.3 J/(mol K)
Rotational constants (GHz): 1.320, 0.844, 0.534

C=C[C@H](N/C=C/C=O)c1ccc(Cl)cc1, C12H12ClNO:

27
C12H12ClNO
C 1.56 -0.29 2.72
Cl -4.28 0.09 -3.83
H 2.78 -0.58 -0.21
C 2.63 0.45 -0.53
H 1.33 2.08 -0.71
H 1.68 0.76 2.47
H -0.12 1.02 1.01
H -0.07 -1.68 0.23
H 0.35 -0.30 -2.46
C -1.70 -0.15 -3.08
C -2.21 0.68 -0.47
C -0.91 0.36 -0.85
C 0.21 0.40 0.17
C 1.45 1.04 -0.40
C -0.66 -0.06 -2.16
C -2.99 0.18 -2.68
H 3.48 0.97 -0.95
C 2.06 -0.75 4.00
H -1.51 -0.47 -4.09
C -3.25 0.60 -1.39
N 0.44 -0.94 0.67
O 2.59 -0.05 4.84
H -2.41 1.00 0.54
H 1.93 -1.84 4.18
H 0.92 -2.22 2.20
H -4.26 0.86 -1.10
C 0.97 -1.19 1.89

Harmonic vibrations (cm^-1): 23, 35, 48, 93, 107, 135, 156, 174, 192, 246, 259, 296, 335, 351, 377, 415, 438, 463, 524, 554, 582, 610, 641, 700, 735, 745, 824, 845, 850, 890, 937, 952, 969, 972, 988, 1013, 1021, 1024, 1036, 1121, 1122, 1133, 1175, 1197, 1221, 1245, 1284, 1299, 1316, 1320, 1341, 1355, 1368, 1432, 1438, 1445, 1523, 1531, 1621, 1646, 1681, 1697, 1735, 2885, 2997, 3152, 3164, 3164, 3182, 3188, 3208, 3213, 3214, 3249, 3656
Zero-point energy: 5.770 eV
Entropy at 298.15 K (vibrations below 60 cm^-1 counted as 60): 509.5 J/(mol K)
Rotational constants (GHz): 1.543, 0.191, 0.179

C=C[C@H](N/C=C\C=O)c1ccc(Cl)cc1, C12H12ClNO:

27
C12H12ClNO
O 1.22 -2.56 -1.78
H 0.95 -2.25 1.59
C -0.94 -3.28 -1.13
H 0.47 -4.32 -2.40
C -0.76 3.44 -0.59
H -1.67 -4.07 -1.23
H 1.31 -1.62 3.29
H -2.16 -2.14 0.19
C 1.55 2.72 -0.55
C -1.22 -2.19 -0.35
C -0.62 -0.11 0.79
C 0.82 -1.48 2.33
C -1.14 2.21 -0.06
H -2.19 2.02 0.12
C 0.09 -0.40 2.09
C 0.32 -3.40 -1.81
Cl 1.07 5.20 -1.49
C 0.59 3.68 -0.83
H 2.59 2.92 -0.75
C -0.20 1.24 0.23
H 0.49 -1.23 -0.68
H 1.90 0.75 0.22
H -1.69 -0.07 0.98
N -0.40 -1.14 -0.20
C 1.15 1.50 -0.01
H -0.02 0.37 2.85
H -1.49 4.20 -0.82

Harmonic vibrations (cm^-1): 19, 25, 34, 62, 82, 119, 184, 204, 233, 276, 290, 332, 355, 375, 408, 414, 465, 471, 542, 578, 639, 658, 732, 736, 750, 778, 839, 844, 859, 883, 954, 958, 971, 985, 992, 1016, 1019, 1032, 1036, 1041, 1120, 1122, 1144, 1188, 1198, 1224, 1270, 1307, 1314, 1319, 1341, 1346, 1406, 1424, 1442, 1450, 1513, 1531, 1623, 1633, 1647, 1688, 1702, 2972, 3032, 3149, 3161, 3163, 3178, 3179, 3213, 3214, 3228, 3246, 3420
Zero-point energy: 5.784 eV
Entropy at 298.15 K (vibrations below 60 cm^-1 counted as 60): 505.7 J/(mol K)
Rotational constants (GHz): 1.014, 0.243, 0.226